Distorted molecules: calculated forces (eV/Å, ±0.009) and positions (Å); atoms in the order of the SMILES, hydrogens last

**CN(C)C/C=C\N[N+](=O)[O-]**

Energy above the relaxed shape: 0.249 eV

atom,Fx (eV/Å),Fy (eV/Å),Fz (eV/Å),x (Å),y (Å),z (Å)
C1,0.738,-1.499,-0.518,0.773,2.176,-0.792
N2,-0.056,-0.508,0.396,0.459,0.870,-0.182
C3,0.762,0.380,-0.406,0.803,0.881,1.247
C4,-0.153,1.611,1.002,1.159,-0.277,-0.851
C5,-1.164,-0.059,0.170,0.682,-1.614,-0.402
C6,0.755,3.205,-0.938,-0.584,-1.955,-0.082
N7,-0.384,0.047,0.341,-1.600,-0.971,-0.152
N8,0.407,1.846,-0.073,-2.782,-1.214,0.536
O9,-0.403,-0.855,0.184,-3.018,-2.341,0.877
O10,0.420,-0.896,-0.263,-3.477,-0.207,0.742
H11,-0.206,0.237,0.087,1.866,2.341,-0.766
H12,-0.073,0.201,0.241,0.483,2.129,-1.847
H13,-0.183,0.184,0.169,0.256,2.970,-0.283
H14,-0.133,0.210,0.314,0.235,1.676,1.705
H15,-0.728,-0.234,-0.067,1.897,1.102,1.398
H16,0.008,0.051,-0.210,0.559,-0.061,1.738
H17,-0.117,-0.123,-0.883,1.003,-0.125,-1.897
H18,0.041,-0.292,-0.048,2.235,-0.149,-0.665
H19,0.768,-0.746,0.020,1.387,-2.396,-0.379
H20,-0.466,-1.752,0.514,-0.914,-2.897,0.174
H21,0.169,-1.007,-0.032,-1.362,0.046,-0.154

**N#CC[C@@H](C=O)/C=C\C(=O)O**

Energy above the relaxed shape: 1.190 eV

atom,Fx (eV/Å),Fy (eV/Å),Fz (eV/Å),x (Å),y (Å),z (Å)
N1,-0.006,0.000,0.001,-3.323,-1.272,-0.585
C2,0.008,0.013,-0.027,-2.414,-0.805,-1.125
C3,0.067,0.016,0.014,-1.246,-0.208,-1.769
C4,-0.446,-0.315,0.842,-0.069,-0.111,-0.800
C5,0.555,-5.238,17.042,1.141,0.477,-1.511
O6,-0.321,5.752,-18.499,1.123,0.792,-2.523
C7,-0.011,-0.152,-0.104,-0.389,0.747,0.392
C8,0.010,0.043,0.022,0.174,0.684,1.604
C9,-0.034,0.005,-0.049,1.206,-0.303,1.974
O10,-0.002,-0.027,0.033,1.822,-1.011,1.213
O11,0.028,-0.009,0.038,1.396,-0.330,3.305
H12,-0.026,0.007,-0.006,-1.510,0.782,-2.141
H13,-0.018,-0.010,-0.005,-0.967,-0.805,-2.635
H14,-0.037,0.021,-0.003,0.235,-1.101,-0.455
H15,0.238,-0.121,0.688,2.047,0.555,-0.892
H16,-0.011,0.008,0.019,-1.147,1.506,0.232
H17,0.019,-0.001,0.000,-0.151,1.354,2.386
H18,-0.010,0.010,-0.005,2.076,-0.994,3.471

**C[C@@H](F)CC1CC1**

Energy above the relaxed shape: 0.354 eV

atom,Fx (eV/Å),Fy (eV/Å),Fz (eV/Å),x (Å),y (Å),z (Å)
C1,-0.988,0.616,1.067,2.226,-1.316,0.664
C2,1.017,-1.574,-1.538,1.368,-0.268,-0.028
F3,-0.458,0.003,0.878,1.808,-0.264,-1.413
C4,-0.660,0.322,0.786,-0.092,-0.598,-0.012
C5,-2.134,-0.177,2.872,-0.887,0.484,-0.707
C6,-0.350,-1.993,-2.112,-1.337,1.730,0.085
C7,2.141,-0.303,2.332,-2.372,0.660,-0.329
H8,0.571,0.099,-0.092,3.269,-1.112,0.541
H9,0.245,0.074,-0.547,1.981,-1.317,1.747
H10,-0.026,-0.289,-0.331,1.988,-2.302,0.302
H11,0.046,0.608,0.529,1.566,0.735,0.281
H12,0.285,0.358,-0.051,-0.298,-1.595,-0.432
H13,0.144,0.168,-0.809,-0.399,-0.666,1.067
H14,0.597,0.351,-2.080,-0.705,0.610,-1.709
H15,0.005,0.677,0.087,-1.337,2.615,-0.507
H16,0.142,0.265,1.050,-1.012,1.757,1.084
H17,-1.025,0.468,-1.261,-3.063,0.894,-1.064
H18,0.447,0.328,-0.779,-2.781,0.061,0.511